**Reaction enthalpies from bond strengths, calculated (isolated molecules, 298.15 K, bond dissociation enthalpies in kJ/mol, ±2 kJ/mol)**

NC(=O)CC#CCC1CC1 + [H][H] -> C#CCC1CC1 + CC(N)=O
Broken: C-C in NC(=O)CC#CCC1CC1 511, H-H in [H][H] 435
Formed: C-H in C#CCC1CC1 557, C-H in CC(N)=O 412
ΔH = 946 - 969 = -23 kJ/mol

COc1cccc(OCC#N)c1 + OO -> COc1cccc(OCO)c1 + N#CO
Broken: C-C in COc1cccc(OCC#N)c1 474, O-O in OO 210
Formed: C-O in COc1cccc(OCO)c1 410, C-O in N#CO 492
ΔH = 684 - 902 = -218 kJ/mol

CP(C)C(CN)CC(F)F + BrBr -> FC(F)CBr + CP(C)C(Br)CN
Broken: C-C in CP(C)C(CN)CC(F)F 358, Br-Br in BrBr 192
Formed: C-Br in FC(F)CBr 293, C-Br in CP(C)C(Br)CN 285
ΔH = 550 - 578 = -28 kJ/mol

O=Cc1cccnc1C(F)(F)F + ClCl -> O=Cc1cc(Cl)cnc1C(F)(F)F + Cl
Broken: C-H in O=Cc1cccnc1C(F)(F)F 477, Cl-Cl in ClCl 242
Formed: C-Cl in O=Cc1cc(Cl)cnc1C(F)(F)F 402, H-Cl in Cl 431
ΔH = 719 - 833 = -114 kJ/mol

ONc1ccncn1 + CCl -> CONc1ccncn1 + Cl
Broken: O-H in ONc1ccncn1 309, C-Cl in CCl 350
Formed: O-C in CONc1ccncn1 223, H-Cl in Cl 431
ΔH = 659 - 654 = 5 kJ/mol